**Enthalpies of isomers (calculated, isolated molecules, 298.15 K, from a machine-learned potential, ±0.9 kJ/mol)**

C6H9NO4S

{"isomer": "C=C/C=N/OC(=O)CS(C)(=O)=O", "delta_h_relative_to_the_lowest_isomer_listed_kj_per_mol": 0.0}
{"isomer": "C=C/C=N\\OC(=O)CS(C)(=O)=O", "delta_h_relative_to_the_lowest_isomer_listed_kj_per_mol": 2.5}

C8H8FNS

{"isomer": "Fc1ccc([C@H]2N[C@@H]2S)cc1", "delta_h_relative_to_the_lowest_isomer_listed_kj_per_mol": 0.0}
{"isomer": "Fc1ccc([C@H]2N[C@H]2S)cc1", "delta_h_relative_to_the_lowest_isomer_listed_kj_per_mol": 7.6}